Conformers, computed (isolated molecules, atoms numbered as in the SMILES, hydrogens last, from a machine-learned potential, ±0.4 kJ/mol)

O/N=C\[C@H](Cl)Sc1nncs1:

conformer	shape	ΔE (kJ/mol)
1	H12-O1-N2-C3 178°; N2-C3-C4-Cl5 -149°; C3-C4-S6-C7 -163°; C4-S6-C7-N8 14°	0.00
2	H12-O1-N2-C3 179°; N2-C3-C4-Cl5 -146°; C3-C4-S6-C7 63°; C4-S6-C7-N8 -16°	0.48
3	H12-O1-N2-C3 -175°; N2-C3-C4-Cl5 -102°; C3-C4-S6-C7 -72°; C4-S6-C7-N8 -5°	2.23

O/N=C/[C@](F)(Br)n1c(S)cnc1Cc1nnsn1:

conformer	shape	ΔE (kJ/mol)
1	H19-O1-N2-C3 178°; N2-C3-C4-F5 -102°; C3-C4-N7-C8 58°; N7-C8-S9-H21 86°; N11-C12-C13-C14 112°	0.00
2	H19-O1-N2-C3 -180°; N2-C3-C4-F5 105°; C3-C4-N7-C8 58°; N7-C8-S9-H21 -86°; N11-C12-C13-C14 -106°	3.99
3	H19-O1-N2-C3 -179°; N2-C3-C4-F5 -4°; C3-C4-N7-C8 63°; N7-C8-S9-H21 -99°; N11-C12-C13-C14 -113°	6.59
4	H19-O1-N2-C3 179°; N2-C3-C4-F5 128°; C3-C4-N7-C8 -142°; N7-C8-S9-H21 -173°; N11-C12-C13-C14 98°	12.15